## Geometry (calculated, isolated molecules, Å, at the energy minimum)

### CO[C@H]1[C@@H](C(=O)Nc2snnc2O)CC[C@@H]1S(N)(=O)=O, C9H14N4O5S2

Rotational constants (GHz): 0.723, 0.135, 0.123

34
CO[C@H]1[C@@H](C(=O)Nc2snnc2O)CC[C@@H]1S(N)(=O)=O C9H14N4O5S2
C -2.323 1.225 -0.142
O -1.320 0.218 -0.144
C -0.049 0.714 -0.533
C 1.049 -0.300 -0.198
C 1.092 -0.969 1.157
O 2.148 -1.348 1.640
N -0.090 -1.182 1.794
C -0.144 -1.831 3.011
S 1.152 -2.474 3.902
N 0.155 -3.010 5.124
N -1.095 -2.730 4.896
C -1.285 -2.079 3.734
O -2.520 -1.703 3.328
C 0.985 -1.291 -1.367
C 0.908 -0.349 -2.567
C 0.018 0.808 -2.079
S 0.536 2.397 -2.665
N 2.002 2.603 -1.942
O -0.351 3.368 -2.105
O 0.744 2.293 -4.073
H -3.246 0.745 0.164
H -2.066 2.019 0.561
H -2.447 1.666 -1.132
H 0.122 1.680 -0.050
H 1.997 0.237 -0.277
H -0.938 -0.834 1.363
H -3.138 -2.003 4.002
H 1.850 -1.949 -1.395
H 0.084 -1.900 -1.288
H 0.508 -0.810 -3.466
H 1.907 0.020 -2.801
H -0.994 0.722 -2.477
H 2.749 2.621 -2.621
H 2.000 3.426 -1.356

### O[C@@H]([SiH3])/C=C/c1ccc(F)cc1, C9H11FOSi

Rotational constants (GHz): 2.457, 0.283, 0.273

23
O[C@@H]([SiH3])/C=C/c1ccc(F)cc1 C9H11FOSi
O 2.266 -0.399 -2.496
C 1.854 -1.406 -1.579
Si 3.356 -1.760 -0.478
C 0.682 -1.013 -0.738
C 0.237 0.242 -0.602
C -0.896 0.667 0.227
C -1.057 2.026 0.512
C -2.097 2.483 1.312
C -2.986 1.558 1.824
F -3.997 1.984 2.599
C -2.875 0.204 1.556
C -1.830 -0.232 0.755
H 1.506 -0.160 -3.034
H 1.604 -2.333 -2.112
H 2.968 -2.791 0.505
H 4.480 -2.258 -1.293
H 3.734 -0.519 0.220
H 0.211 -1.825 -0.194
H 0.767 1.032 -1.122
H -0.349 2.737 0.106
H -2.222 3.531 1.538
H -3.601 -0.483 1.965
H -1.754 -1.286 0.528

### CC[C@@H]1C(=O)NC(=O)[C@H]1COC, C8H13NO3

Rotational constants (GHz): 1.042, 0.780, 0.591

25
CC[C@@H]1C(=O)NC(=O)[C@H]1COC C8H13NO3
C -1.698 1.228 -1.882
C -0.257 1.625 -1.598
C 0.292 0.956 -0.342
C 1.676 1.486 -0.008
O 2.009 2.638 0.106
N 2.523 0.400 0.137
C 1.920 -0.826 -0.063
O 2.463 -1.897 0.034
C 0.467 -0.565 -0.437
C -0.441 -1.375 0.464
O -0.247 -0.920 1.783
C -0.986 -1.681 2.712
H -2.346 1.504 -1.051
H -2.068 1.723 -2.777
H -1.795 0.152 -2.037
H -0.181 2.705 -1.469
H 0.379 1.363 -2.448
H -0.344 1.204 0.511
H 3.493 0.496 0.390
H 0.335 -0.913 -1.465
H -0.180 -2.435 0.384
H -1.488 -1.247 0.165
H -2.060 -1.611 2.511
H -0.778 -1.278 3.698
H -0.689 -2.732 2.680

### C[Si](C)(C)[C@@H](Br)C[C@@H]1CO1, C7H15BrOSi

Rotational constants (GHz): 0.859, 0.704, 0.466

25
C[Si](C)(C)[C@@H](Br)C[C@@H]1CO1 C7H15BrOSi
C -0.979 -0.896 1.682
Si 0.594 -0.836 0.679
C 0.443 -1.863 -0.865
C 2.036 -1.420 1.710
C 0.928 0.996 0.290
Br 2.505 1.109 -0.890
C -0.193 1.854 -0.286
C -0.795 1.338 -1.558
C -2.170 1.668 -1.919
O -1.845 0.369 -1.411
H -1.829 -0.576 1.080
H -0.917 -0.258 2.565
H -1.172 -1.914 2.026
H -0.433 -1.578 -1.447
H 1.329 -1.765 -1.492
H 0.340 -2.915 -0.592
H 2.972 -1.354 1.155
H 1.894 -2.460 2.007
H 2.139 -0.827 2.620
H 1.283 1.466 1.208
H 0.178 2.868 -0.457
H -0.989 1.916 0.463
H -0.101 1.105 -2.359
H -2.756 2.284 -1.247
H -2.462 1.688 -2.961

### CC(=O)NCc1ccc([N+](=O)[O-])cc1, C9H10N2O3

Rotational constants (GHz): 1.780, 0.302, 0.278

24
CC(=O)NCc1ccc([N+](=O)[O-])cc1 C9H10N2O3
C -0.554 1.867 -3.458
C 0.120 1.880 -2.110
O 1.332 1.930 -1.991
N -0.714 1.832 -1.035
C -0.202 1.781 0.322
C 0.009 0.373 0.821
C 1.030 -0.412 0.278
C 1.224 -1.713 0.716
C 0.387 -2.213 1.704
N 0.591 -3.589 2.175
O -0.146 -4.000 3.060
O 1.484 -4.240 1.654
C -0.630 -1.461 2.265
C -0.812 -0.160 1.812
H -0.279 0.949 -3.972
H -1.638 1.932 -3.396
H -0.173 2.702 -4.041
H -1.694 1.691 -1.192
H 0.743 2.320 0.319
H -0.898 2.307 0.973
H 1.668 0.008 -0.488
H 2.006 -2.338 0.314
H -1.255 -1.891 3.032
H -1.600 0.446 2.239

### CC(=O)N[C@@H](O)[C@@H](C)O, C5H11NO3

Rotational constants (GHz): 3.414, 0.931, 0.818

20
CC(=O)N[C@@H](O)[C@@H](C)O C5H11NO3
C -1.297 0.905 -2.884
C -1.201 0.034 -1.661
O -1.794 -1.033 -1.573
N -0.425 0.493 -0.645
C -0.195 -0.364 0.495
O 0.412 -1.581 0.123
C 0.747 0.341 1.456
C 1.025 -0.490 2.691
O 1.943 0.688 0.770
H -0.754 1.841 -2.780
H -2.347 1.116 -3.072
H -0.912 0.351 -3.737
H 0.276 1.191 -0.834
H -1.159 -0.558 0.970
H -0.209 -2.002 -0.484
H 0.290 1.291 1.737
H 1.501 -1.429 2.413
H 1.683 0.058 3.360
H 0.100 -0.721 3.218
H 2.315 -0.134 0.437